Calculated bond dissociation enthalpies (gas phase, 298.15 K, ±0.5 kcal/mol):

c1[nH]cc2c1CCCC2:

{"bond": "C-H", "radicals_formed": "[c]1[nH]cc2c1CCCC2 + hydrogen atom, [H]", "bond_dissociation_enthalpy_kcal_per_mol": 119.2}
{"bond": "C-H", "radicals_formed": "[CH]1CCc2c[nH]cc2C1 + hydrogen atom, [H]", "bond_dissociation_enthalpy_kcal_per_mol": 98.9}
{"bond": "N-H", "radicals_formed": "C1=C2CCCCC2=C[N]1 + hydrogen atom, [H]", "bond_dissociation_enthalpy_kcal_per_mol": 91.7}
{"bond": "C-H", "radicals_formed": "[CH]1CCCc2c[nH]cc21 + hydrogen atom, [H]", "bond_dissociation_enthalpy_kcal_per_mol": 87.2}

CN(C)c1cocc1Cl:

{"bond": "C-H", "radicals_formed": "CN(C)c1co[c]c1Cl + hydrogen atom, [H]", "bond_dissociation_enthalpy_kcal_per_mol": 120.8}
{"bond": "C-H", "radicals_formed": "CN(C)c1[c]occ1Cl + hydrogen atom, [H]", "bond_dissociation_enthalpy_kcal_per_mol": 118.0}
{"bond": "C-N", "radicals_formed": "C[N]C + Clc1[c]coc1", "bond_dissociation_enthalpy_kcal_per_mol": 101.4}
{"bond": "C-Cl", "radicals_formed": "CN(C)c1[c]coc1 + chlorine atom, [Cl]", "bond_dissociation_enthalpy_kcal_per_mol": 99.9}
{"bond": "C-H", "radicals_formed": "[CH2]N(C)c1cocc1Cl + hydrogen atom, [H]", "bond_dissociation_enthalpy_kcal_per_mol": 92.8}
{"bond": "C-N", "radicals_formed": "methyl radical, [CH3] + C[N]c1cocc1Cl", "bond_dissociation_enthalpy_kcal_per_mol": 69.3}

CS(=O)(=O)c1cc([N+](=O)[O-])no1:

{"bond": "C-H", "radicals_formed": "CS(=O)(=O)c1[c]c([N+](=O)[O-])no1 + hydrogen atom, [H]", "bond_dissociation_enthalpy_kcal_per_mol": 125.5}
{"bond": "C-H", "radicals_formed": "[CH2]S(=O)(=O)c1cc([N+](=O)[O-])no1 + hydrogen atom, [H]", "bond_dissociation_enthalpy_kcal_per_mol": 104.8}
{"bond": "C-S", "radicals_formed": "C[S](=O)=O + O=[N+]([O-])c1c[c]on1", "bond_dissociation_enthalpy_kcal_per_mol": 81.0}
{"bond": "C-S", "radicals_formed": "methyl radical, [CH3] + O=[N+]([O-])c1cc([S](=O)=O)on1", "bond_dissociation_enthalpy_kcal_per_mol": 75.2}
{"bond": "C-N", "radicals_formed": "CS(=O)(=O)c1c[c]no1 + O=[N+][O-]", "bond_dissociation_enthalpy_kcal_per_mol": 67.0}